Calculated conformers (gas phase, atoms numbered as in the SMILES, hydrogens last, machine-learned potential, ±0.1 kcal/mol)

**OC[C@H]1C[C@H]2CCS[C@]2(Sc2ccc(Cl)[nH]2)C1**

conformer: shape | energy above the lowest (kcal/mol)
1: H18-O1-C2-C3 -61°; O1-C2-C3-C4 -162°; S8-C9-S10-C11 -76°; C9-S10-C11-C12 96°; hydrogen bond N16-H···O1 2.00 Å | 0.00
2: H18-O1-C2-C3 73°; O1-C2-C3-C4 176°; S8-C9-S10-C11 -79°; C9-S10-C11-C12 -113° | 0.10
3: H18-O1-C2-C3 -175°; O1-C2-C3-C4 61°; S8-C9-S10-C11 -75°; C9-S10-C11-C12 -114° | 0.28
4: H18-O1-C2-C3 -176°; O1-C2-C3-C4 61°; S8-C9-S10-C11 48°; C9-S10-C11-C12 115° | 1.26
5: H18-O1-C2-C3 -68°; O1-C2-C3-C4 62°; S8-C9-S10-C11 46°; C9-S10-C11-C12 115° | 1.40

**OC[C@H]1C[C@H]2CCS[C@@]2(Sc2ccc(Cl)[nH]2)C1**

1: H18-O1-C2-C3 -176°; O1-C2-C3-C4 -57°; S8-C9-S10-C11 -71°; C9-S10-C11-C12 -106° | 0.00
2: H18-O1-C2-C3 -180°; O1-C2-C3-C4 -179°; S8-C9-S10-C11 -71°; C9-S10-C11-C12 -104° | 0.21
3: H18-O1-C2-C3 67°; O1-C2-C3-C4 61°; S8-C9-S10-C11 -71°; C9-S10-C11-C12 -104° | 0.23
4: H18-O1-C2-C3 -76°; O1-C2-C3-C4 -56°; S8-C9-S10-C11 -71°; C9-S10-C11-C12 -105° | 0.30
5: H18-O1-C2-C3 -64°; O1-C2-C3-C4 180°; S8-C9-S10-C11 174°; C9-S10-C11-C12 91° | 1.78